Enthalpies of homolysis, calculated (gas phase, 298.15 K, some bonds left out, ±0.6 kcal/mol):

CSc1cc(N)cc(OC(C)(C=NO)S(N)(=O)=O)c1N(C)CN

bond,radicals formed,enthalpy of homolysis (kcal/mol)
C-O,CSc1cc(N)cc([O])c1N(C)CN + C[C](C=NO)S(N)(=O)=O,42.9
C-S,CSc1cc(N)cc(O[C](C)C=NO)c1N(C)CN + N[S](=O)=O,54.8
N-O,CSc1cc(N)cc(OC(C)(C=[N])S(N)(=O)=O)c1N(C)CN + hydroxyl radical ([OH]),60.3
C-N,C[N]c1c(OC(C)(C=NO)S(N)(=O)=O)cc(N)cc1SC + [CH2]N,63.1
C-S,methyl radical ([CH3]) + CN(CN)c1c([S])cc(N)cc1OC(C)(C=NO)S(N)(=O)=O,65.8
C-N,CSc1cc(N)cc(OC(C)(C=NO)S(N)(=O)=O)c1[N]CN + methyl radical ([CH3]),68.2
C-C,CSc1cc(N)cc(O[C](C=NO)S(N)(=O)=O)c1N(C)CN + methyl radical ([CH3]),74.3
C-N,[CH2]N(C)c1c(OC(C)(C=NO)S(N)(=O)=O)cc(N)cc1SC + amino radical ([NH2]),80.2
O-H,CSc1cc(N)cc(OC(C)(C=N[O])S(N)(=O)=O)c1N(C)CN + hydrogen atom ([H]),81.6
C-S,C[S] + CN(CN)c1[c]cc(N)cc1OC(C)(C=NO)S(N)(=O)=O,82.3
C-C,CSc1cc(N)cc(O[C](C)S(N)(=O)=O)c1N(C)CN + [CH]=NO,89.0
C-H,CSc1cc(N)cc(OC(C)(C=NO)S(N)(=O)=O)c1N(C)[CH]N + hydrogen atom ([H]),90.0
N-H,CSc1cc([NH])cc(OC(C)(C=NO)S(N)(=O)=O)c1N(C)CN + hydrogen atom ([H]),90.5
C-H,[CH2]N(CN)c1c(OC(C)(C=NO)S(N)(=O)=O)cc(N)cc1SC + hydrogen atom ([H]),90.8
C-N,CSc1[c]c(OC(C)(C=NO)S(N)(=O)=O)cc(N)c1 + C[N]CN,92.9
C-H,[CH2]Sc1cc(N)cc(OC(C)(C=NO)S(N)(=O)=O)c1N(C)CN + hydrogen atom ([H]),93.3
C-O,CSc1cc(N)c[c]c1N(C)CN + CC([O])(C=NO)S(N)(=O)=O,99.2
N-H,CSc1cc(N)cc(OC(C)(C=NO)S(N)(=O)=O)c1N(C)C[NH] + hydrogen atom ([H]),102.4
C-H,[CH2]C(C=NO)(Oc1cc(N)cc(SC)c1N(C)CN)S(N)(=O)=O + hydrogen atom ([H]),102.6
C-N,CSc1c[c]cc(OC(C)(C=NO)S(N)(=O)=O)c1N(C)CN + amino radical ([NH2]),104.7
C-H,CSc1cc(N)cc(OC(C)([C]=NO)S(N)(=O)=O)c1N(C)CN + hydrogen atom ([H]),105.8
N-H,CSc1cc(N)cc(OC(C)(C=NO)S([NH])(=O)=O)c1N(C)CN + hydrogen atom ([H]),109.1
C-H,CSc1cc(N)[c]c(OC(C)(C=NO)S(N)(=O)=O)c1N(C)CN + hydrogen atom ([H]),112.9
C-H,CSc1[c]c(N)cc(OC(C)(C=NO)S(N)(=O)=O)c1N(C)CN + hydrogen atom ([H]),113.3

CSc1cc(NO)cc(C(=O)Nc2cocn2)c1

bond,radicals formed,enthalpy of homolysis (kcal/mol)
N-O,CSc1cc([NH])cc(C(=O)Nc2cocn2)c1 + hydroxyl radical ([OH]),51.2
C-S,methyl radical ([CH3]) + O=C(Nc1cocn1)c1cc([S])cc(NO)c1,68.3
O-H,CSc1cc(N[O])cc(C(=O)Nc2cocn2)c1 + hydrogen atom ([H]),71.6
N-H,CSc1cc([N]O)cc(C(=O)Nc2cocn2)c1 + hydrogen atom ([H]),75.0
C-N,CSc1cc([C]=O)cc(NO)c1 + [NH]c1cocn1,83.9
C-N,CSc1c[c]cc(C(=O)Nc2cocn2)c1 + [NH]O,85.0
C-S,C[S] + O=C(Nc1cocn1)c1c[c]cc(NO)c1,86.9
C-H,[CH2]Sc1cc(NO)cc(C(=O)Nc2cocn2)c1 + hydrogen atom ([H]),94.6
N-H,CSc1cc(NO)cc(C(=O)[N]c2cocn2)c1 + hydrogen atom ([H]),96.9
C-C,CSc1c[c]cc(NO)c1 + O=[C]Nc1cocn1,103.6
C-H,CSc1[c]c(C(=O)Nc2cocn2)cc(NO)c1 + hydrogen atom ([H]),112.0
C-H,CSc1cc(NO)[c]c(C(=O)Nc2cocn2)c1 + hydrogen atom ([H]),113.1
C-H,CSc1[c]c(NO)cc(C(=O)Nc2cocn2)c1 + hydrogen atom ([H]),114.2
C-N,CSc1cc(NO)cc(C([NH])=O)c1 + [c]1cocn1,118.6
C-H,CSc1cc(NO)cc(C(=O)Nc2co[c]n2)c1 + hydrogen atom ([H]),119.3
C-H,CSc1cc(NO)cc(C(=O)Nc2[c]ocn2)c1 + hydrogen atom ([H]),123.6

CSc1cc(NO)cc2ccc(N(C)CCl)cc12

bond,radicals formed,enthalpy of homolysis (kcal/mol)
N-O,CSc1cc([NH])cc2ccc(N(C)CCl)cc12 + hydroxyl radical ([OH]),48.0
C-S,methyl radical ([CH3]) + CN(CCl)c1ccc2cc(NO)cc([S])c2c1,65.5
O-H,CSc1cc(N[O])cc2ccc(N(C)CCl)cc12 + hydrogen atom ([H]),71.1
C-N,CSc1cc(NO)cc2ccc([N]CCl)cc12 + methyl radical ([CH3]),71.8
C-N,C[N]c1ccc2cc(NO)cc(SC)c2c1 + [CH2]Cl,72.2
N-H,CSc1cc([N]O)cc2ccc(N(C)CCl)cc12 + hydrogen atom ([H]),72.9
C-Cl,[CH2]N(C)c1ccc2cc(NO)cc(SC)c2c1 + chlorine atom ([Cl]),79.0
C-N,CSc1c[c]cc2ccc(N(C)CCl)cc12 + [NH]O,84.8
C-S,C[S] + CN(CCl)c1ccc2cc(NO)c[c]c2c1,87.2
C-H,[CH2]N(CCl)c1ccc2cc(NO)cc(SC)c2c1 + hydrogen atom ([H]),92.9
C-H,CSc1cc(NO)cc2ccc(N(C)[CH]Cl)cc12 + hydrogen atom ([H]),94.8
C-H,[CH2]Sc1cc(NO)cc2ccc(N(C)CCl)cc12 + hydrogen atom ([H]),95.0
C-N,CSc1cc(NO)cc2cc[c]cc12 + C[N]CCl,99.6
C-H,CSc1cc(NO)cc2c[c]c(N(C)CCl)cc12 + hydrogen atom ([H]),111.3
C-H,CSc1cc(NO)cc2ccc(N(C)CCl)[c]c12 + hydrogen atom ([H]),111.9
C-H,CSc1cc(NO)cc2[c]cc(N(C)CCl)cc12 + hydrogen atom ([H]),113.0
C-H,CSc1[c]c(NO)cc2ccc(N(C)CCl)cc12 + hydrogen atom ([H]),113.5
C-H,CSc1cc(NO)[c]c2ccc(N(C)CCl)cc12 + hydrogen atom ([H]),114.6

CSc1cc(S)cc(C(C)C)c1SC

bond,radicals formed,enthalpy of homolysis (kcal/mol)
C-S,CSc1cc(S)cc(C(C)C)c1[S] + methyl radical ([CH3]),65.7
C-S,methyl radical ([CH3]) + CSc1c([S])cc(S)cc1C(C)C,68.2
C-C,C[CH]c1cc(S)cc(SC)c1SC + methyl radical ([CH3]),74.5
S-H,CSc1cc([S])cc(C(C)C)c1SC + hydrogen atom ([H]),78.4
C-S,CSc1[c]c(C(C)C)cc(S)c1 + C[S],83.2
C-S,C[S] + CSc1[c]cc(S)cc1C(C)C,83.5
C-S,CSc1c[c]cc(C(C)C)c1SC + sulfanyl radical ([SH]),87.9
C-H,CSc1cc(S)cc([C](C)C)c1SC + hydrogen atom ([H]),91.3
C-H,[CH2]Sc1cc(S)cc(C(C)C)c1SC + hydrogen atom ([H]),92.8
C-H,[CH2]Sc1c(SC)cc(S)cc1C(C)C + hydrogen atom ([H]),95.3
C-C,CSc1[c]cc(S)cc1SC + isopropyl radical (C[CH]C),100.3
C-H,[CH2]C(C)c1cc(S)cc(SC)c1SC + hydrogen atom ([H]),101.1
C-H,CSc1cc(S)[c]c(C(C)C)c1SC + hydrogen atom ([H]),111.4
C-H,CSc1[c]c(S)cc(C(C)C)c1SC + hydrogen atom ([H]),113.0

CSc1cc2ccc(NC(C)=O)c(C)c2cn1

bond,radicals formed,enthalpy of homolysis (kcal/mol)
C-S,methyl radical ([CH3]) + CC(=O)Nc1ccc2cc([S])ncc2c1C,70.4
C-N,CSc1cc2ccc([NH])c(C)c2cn1 + acetyl radical (C[C]=O),78.0
C-S,C[S] + CC(=O)Nc1ccc2c[c]ncc2c1C,85.0
C-H,[CH2]c1c(NC(C)=O)ccc2cc(SC)ncc12 + hydrogen atom ([H]),87.1
C-C,CSc1cc2ccc(N[C]=O)c(C)c2cn1 + methyl radical ([CH3]),88.3
N-H,CSc1cc2ccc([N]C(C)=O)c(C)c2cn1 + hydrogen atom ([H]),91.0
C-H,[CH2]Sc1cc2ccc(NC(C)=O)c(C)c2cn1 + hydrogen atom ([H]),94.3
C-H,[CH2]C(=O)Nc1ccc2cc(SC)ncc2c1C + hydrogen atom ([H]),98.2
C-C,CSc1cc2ccc(NC(C)=O)[c]c2cn1 + methyl radical ([CH3]),102.5
C-H,CSc1cc2ccc(NC(C)=O)c(C)c2[c]n1 + hydrogen atom ([H]),104.2
C-N,CSc1cc2cc[c]c(C)c2cn1 + CC([NH])=O,107.9
C-H,CSc1cc2c[c]c(NC(C)=O)c(C)c2cn1 + hydrogen atom ([H]),112.8
C-H,CSc1[c]c2ccc(NC(C)=O)c(C)c2cn1 + hydrogen atom ([H]),113.8
C-H,CSc1cc2[c]cc(NC(C)=O)c(C)c2cn1 + hydrogen atom ([H]),113.8

CSc1cc2nc(CO)ccc2cn1

bond,radicals formed,enthalpy of homolysis (kcal/mol)
C-S,methyl radical ([CH3]) + OCc1ccc2cnc([S])cc2n1,72.8
C-H,CSc1cc2nc([CH]O)ccc2cn1 + hydrogen atom ([H]),78.3
C-O,[CH2]c1ccc2cnc(SC)cc2n1 + hydroxyl radical ([OH]),85.3
C-S,C[S] + OCc1ccc2cn[c]cc2n1,85.4
C-H,[CH2]Sc1cc2nc(CO)ccc2cn1 + hydrogen atom ([H]),94.6
C-C,CSc1cc2n[c]ccc2cn1 + [CH2]O,97.5
C-H,CSc1cc2nc(CO)ccc2[c]n1 + hydrogen atom ([H]),106.4
O-H,CSc1cc2nc(C[O])ccc2cn1 + hydrogen atom ([H]),107.3
C-H,CSc1cc2nc(CO)c[c]c2cn1 + hydrogen atom ([H]),112.9
C-H,CSc1cc2nc(CO)[c]cc2cn1 + hydrogen atom ([H]),113.8
C-H,CSc1[c]c2nc(CO)ccc2cn1 + hydrogen atom ([H]),115.8

CSc1cc[nH]c1

bond,radicals formed,enthalpy of homolysis (kcal/mol)
C-S,methyl radical ([CH3]) + [S]c1cc[nH]c1,63.0
N-H,CSC1=C[N]C=C1 + hydrogen atom ([H]),89.1
C-S,C[S] + [c]1cc[nH]c1,92.4
C-H,[CH2]Sc1cc[nH]c1 + hydrogen atom ([H]),94.0
C-H,CSc1c[c][nH]c1 + hydrogen atom ([H]),119.2
C-H,CSc1[c][nH]cc1 + hydrogen atom ([H]),120.0
C-H,CSc1[c]c[nH]c1 + hydrogen atom ([H]),120.0

CSc1ccc(C(=O)Nc2cccnc2)c2cc(S)c(NN)cc12

bond,radicals formed,enthalpy of homolysis (kcal/mol)
N-N,CSc1ccc(C(=O)Nc2cccnc2)c2cc(S)c([NH])cc12 + amino radical ([NH2]),53.6
C-S,methyl radical ([CH3]) + NNc1cc2c([S])ccc(C(=O)Nc3cccnc3)c2cc1S,65.1
N-H,CSc1ccc(C(=O)Nc2cccnc2)c2cc(S)c([N]N)cc12 + hydrogen atom ([H]),74.4
S-H,CSc1ccc(C(=O)Nc2cccnc2)c2cc([S])c(NN)cc12 + hydrogen atom ([H]),77.9
N-H,CSc1ccc(C(=O)Nc2cccnc2)c2cc(S)c(N[NH])cc12 + hydrogen atom ([H]),80.0
C-N,CSc1ccc([C]=O)c2cc(S)c(NN)cc12 + [NH]c1cccnc1,81.9
C-N,CSc1ccc(C(=O)Nc2cccnc2)c2cc(S)[c]cc12 + [NH]N,86.2
C-S,C[S] + NNc1cc2[c]ccc(C(=O)Nc3cccnc3)c2cc1S,86.3
C-S,CSc1ccc(C(=O)Nc2cccnc2)c2c[c]c(NN)cc12 + sulfanyl radical ([SH]),89.6
C-H,[CH2]Sc1ccc(C(=O)Nc2cccnc2)c2cc(S)c(NN)cc12 + hydrogen atom ([H]),94.6
N-H,CSc1ccc(C(=O)[N]c2cccnc2)c2cc(S)c(NN)cc12 + hydrogen atom ([H]),96.8
C-C,CSc1cc[c]c2cc(S)c(NN)cc12 + O=[C]Nc1cccnc1,99.5
C-H,CSc1ccc(C(=O)Nc2[c]nccc2)c2cc(S)c(NN)cc12 + hydrogen atom ([H]),105.7
C-H,CSc1ccc(C(=O)Nc2cc[c]nc2)c2cc(S)c(NN)cc12 + hydrogen atom ([H]),106.5
C-N,CSc1ccc(C([NH])=O)c2cc(S)c(NN)cc12 + [c]1cccnc1,109.5
C-H,CSc1c[c]c(C(=O)Nc2cccnc2)c2cc(S)c(NN)cc12 + hydrogen atom ([H]),111.3
C-H,CSc1ccc(C(=O)Nc2cccnc2)c2cc(S)c(NN)[c]c12 + hydrogen atom ([H]),112.0
C-H,CSc1ccc(C(=O)Nc2[c]ccnc2)c2cc(S)c(NN)cc12 + hydrogen atom ([H]),112.7
C-H,CSc1ccc(C(=O)Nc2c[c]cnc2)c2cc(S)c(NN)cc12 + hydrogen atom ([H]),113.0
C-H,CSc1[c]cc(C(=O)Nc2cccnc2)c2cc(S)c(NN)cc12 + hydrogen atom ([H]),113.2
C-H,CSc1ccc(C(=O)Nc2cccnc2)c2[c]c(S)c(NN)cc12 + hydrogen atom ([H]),113.6